Acidities, computed (isolated molecules, 298.15 K, ±0.03 eV):

CN(C)CNS(=O)(=O)c1cccc(Br)c1:

{"ion_formed": "CN(C)C[N-]S(=O)(=O)c1cccc(Br)c1", "atom": "N", "deprotonation_enthalpy_ev": 14.594}

N#Cc1cc(Br)n[nH]1:

{"ion_formed": "N#Cc1cc(Br)n[n-]1", "atom": "N", "deprotonation_enthalpy_ev": 14.073}

O=CC1CN=NN1:

{"ion_formed": "O=CC1CN=N[N-]1", "atom": "N", "deprotonation_enthalpy_ev": 15.093}
{"ion_formed": "O=C[C-]1CN=NN1", "atom": "C", "deprotonation_enthalpy_ev": 15.251}

CC(=O)c1cccc(C(=O)OCC(F)(F)F)c1:

{"ion_formed": "[CH2-]C(=O)c1cccc(C(=O)OCC(F)(F)F)c1", "atom": "C", "deprotonation_enthalpy_ev": 15.425}

CCCOC(=O)c1cccc(C(N)=O)c1:

{"ion_formed": "CCCOC(=O)c1cccc(C([NH-])=O)c1", "atom": "N", "deprotonation_enthalpy_ev": 15.178}